Calculated enthalpies of homolysis of N#CC(N)(CC(N)=O)C(F)F (gas phase, 298.15 K, ±0.5 kcal/mol):

{"bond": "C-F", "radicals_formed": "N#CC(N)([CH]F)CC(N)=O + [F]", "enthalpy_of_homolysis_kcal_per_mol": 121.1}
{"bond": "N-H", "radicals_formed": "N#CC(N)(CC([NH])=O)C(F)F + [H]", "enthalpy_of_homolysis_kcal_per_mol": 113.7}
{"bond": "C-C", "radicals_formed": "[C]#N + N[C](CC(N)=O)C(F)F", "enthalpy_of_homolysis_kcal_per_mol": 106.8}
{"bond": "N-H", "radicals_formed": "N#CC([NH])(CC(N)=O)C(F)F + [H]", "enthalpy_of_homolysis_kcal_per_mol": 104.8}
{"bond": "C-H", "radicals_formed": "N#CC(N)(CC(N)=O)[C](F)F + [H]", "enthalpy_of_homolysis_kcal_per_mol": 103.7}
{"bond": "C-N", "radicals_formed": "N#CC(N)(C[C]=O)C(F)F + [NH2]", "enthalpy_of_homolysis_kcal_per_mol": 101.6}
{"bond": "C-H", "radicals_formed": "N#CC(N)([CH]C(N)=O)C(F)F + [H]", "enthalpy_of_homolysis_kcal_per_mol": 98.9}
{"bond": "C-C", "radicals_formed": "[CH2]C(N)(C#N)C(F)F + N[C]=O", "enthalpy_of_homolysis_kcal_per_mol": 89.7}
{"bond": "C-N", "radicals_formed": "N#C[C](CC(N)=O)C(F)F + [NH2]", "enthalpy_of_homolysis_kcal_per_mol": 81.4}
{"bond": "C-C", "radicals_formed": "N#C[C](N)CC(N)=O + F[CH]F", "enthalpy_of_homolysis_kcal_per_mol": 74.7}
{"bond": "C-C", "radicals_formed": "N#C[C](N)C(F)F + [CH2]C(N)=O", "enthalpy_of_homolysis_kcal_per_mol": 73.2}